# Reaction enthalpies from bond strengths (calculated, isolated molecules, 298.15 K, bond dissociation enthalpies in kJ/mol, machine-learned potential, ±3 kJ/mol)

ClCNc1cccc(-c2ccccc2)c1 + CCl (chloromethane) → CNc1cccc(-c2ccccc2)c1 + ClCCl (dichloromethane)
Broken: N-C in ClCNc1cccc(-c2ccccc2)c1 315.0, C-Cl in CCl (chloromethane) 349.7
Formed: N-C in CNc1cccc(-c2ccccc2)c1 302.4, C-Cl in ClCCl (dichloromethane) 329.8
ΔH = 664.7 - 632.2 = 32.5 kJ/mol

ClCNc1cccc(Cc2ccccc2)c1 + S (hydrogen sulfide) → SC(Cl)Nc1cccc(Cc2ccccc2)c1 + [H][H] (hydrogen)
Broken: C-H in ClCNc1cccc(Cc2ccccc2)c1 397.2, S-H in S (hydrogen sulfide) 380.5
Formed: C-S in SC(Cl)Nc1cccc(Cc2ccccc2)c1 282.6, H-H in [H][H] (hydrogen) 435.4
ΔH = 777.7 - 718.0 = 59.7 kJ/mol